Computed conformers (gas phase, atoms numbered as in the SMILES, hydrogens last, machine-learned potential, ±0.4 kJ/mol)

CC(=O)[C@H]1O[C@@H]1CO

conformer: shape, energy above the lowest (kJ/mol)
- 1: C1-C2-C4-O5 -13°; O5-C6-C7-O8 75°; C6-C7-O8-H16 -62°, 0.0
- 2: C1-C2-C4-O5 -13°; O5-C6-C7-O8 -164°; C6-C7-O8-H16 65°, 4.5
- 3: C1-C2-C4-O5 -13°; O5-C6-C7-O8 88°; C6-C7-O8-H16 -180°, 6.9

CC(=O)[C@H]1O[C@H]1Cl

- 1: C1-C2-C4-O5 3°, 0.0
- 2: C1-C2-C4-O5 -174°, 10.8